Conformers (calculated, gas phase, atoms numbered as in the SMILES, hydrogens last, from a machine-learned potential, ±0.1 kcal/mol)

Cc1ccc(COC(=O)/C=C\[Si](C)(C)C)cc1:

conformer	shape	relative energy (kcal/mol)
1	C4-C5-C6-O7 80°; C5-C6-O7-C8 83°; C6-O7-C8-O9 3°; O7-C8-C10-C11 175°; C10-C11-Si12-C13 66°	0.00
2	C4-C5-C6-O7 -101°; C5-C6-O7-C8 83°; C6-O7-C8-O9 3°; O7-C8-C10-C11 178°; C10-C11-Si12-C13 -179°	0.00
3	C4-C5-C6-O7 -80°; C5-C6-O7-C8 -83°; C6-O7-C8-O9 -3°; O7-C8-C10-C11 -174°; C10-C11-Si12-C13 60°	0.01
4	C4-C5-C6-O7 -85°; C5-C6-O7-C8 -87°; C6-O7-C8-O9 -2°; O7-C8-C10-C11 178°; C10-C11-Si12-C13 -179°	0.06
5	C4-C5-C6-O7 88°; C5-C6-O7-C8 -180°; C6-O7-C8-O9 0°; O7-C8-C10-C11 -180°; C10-C11-Si12-C13 180°	0.71

FC(F)[C@H]1CCS[C@H]2CC[C@@H](Oc3cccnn3)S[C@H]2C1:

conformer	shape	relative energy (kcal/mol)
1	F1-C2-C4-C5 172°; C10-C11-O12-C13 -166°; C11-O12-C13-C14 -163°; S7 on C8 equatorial; O12 on C11 axial; C21 on C20 axial	0.00
2	F1-C2-C4-C5 -63°; C10-C11-O12-C13 -82°; C11-O12-C13-C14 180°; S7 on C8 equatorial; O12 on C11 axial; C21 on C20 axial	0.90
3	F1-C2-C4-C5 56°; C10-C11-O12-C13 -82°; C11-O12-C13-C14 -179°; S7 on C8 equatorial; O12 on C11 axial; C21 on C20 axial	1.12
4	F1-C2-C4-C5 -67°; C10-C11-O12-C13 -84°; C11-O12-C13-C14 -176°	4.09
5	F1-C2-C4-C5 51°; C10-C11-O12-C13 -83°; C11-O12-C13-C14 -180°; S7 on C8 equatorial; O12 on C11 axial; C21 on C20 axial	5.06